**Calculated deprotonation enthalpies (isolated molecules, 298.15 K, machine-learned potential, ±2 kJ/mol)**

CCc1nc(N)c[nH]1

ion formed: atom | deprotonation enthalpy (kJ/mol)
- CCc1nc(N)c[n-]1: N | 1470.0
- CCc1nc([NH-])c[nH]1: N | 1587.4

CCc1nc(NC(C)=O)c[nH]1

- CCc1nc(NC(C)=O)c[n-]1: N | 1437.4
- CCc1nc([N-]C(C)=O)c[nH]1: N | 1491.2
- [CH2-]C(=O)Nc1c[nH]c(CC)n1: C | 1567.1